# Bond strengths (computed, gas phase, 298.15 K, some bonds left out, ±0.4 kcal/mol)

## Cc1nc(O)cs1

bond,radicals formed,bond dissociation enthalpy (kcal/mol)
C-C,[CH3] (methyl radical) + Oc1cs[c]n1,105.5
C-O,Cc1n[c]cs1 + [OH] (hydroxyl radical),115.3
C-H,[CH2]c1nc(O)cs1 + [H] (hydrogen atom),86.6
O-H,Cc1nc([O])cs1 + [H] (hydrogen atom),83.3
C-H,Cc1nc(O)[c]s1 + [H] (hydrogen atom),120.4

## Cc1nc(S)cs1

bond,radicals formed,bond dissociation enthalpy (kcal/mol)
C-S,Cc1n[c]cs1 + [SH] (sulfanyl radical),89.4
C-H,[CH2]c1nc(S)cs1 + [H] (hydrogen atom),88.1
S-H,Cc1nc([S])cs1 + [H] (hydrogen atom),79.6
C-H,Cc1nc(S)[c]s1 + [H] (hydrogen atom),119.2